## Proton affinities (computed, gas phase, 298.15 K, from a machine-learned potential, ±0.6 kcal/mol)

### O=[N+]([O-])C1CCNC1Cc1ccc2ncnnc2c1

ion formed,atom,proton affinity (kcal/mol)
O=[N+]([O-])C1CCNC1Cc1ccc2nc[nH+]nc2c1,N,221.3
O=[N+]([O-])C1CC[NH2+]C1Cc1ccc2ncnnc2c1,N,219.4
O=[N+]([O-])C1CCNC1Cc1ccc2ncn[nH+]c2c1,N,219.3
O=[N+]([O-])C1CCNC1Cc1ccc2[nH+]cnnc2c1,N,213.2

### CSC[Si](C)(C)c1cncnc1P(C)C

ion formed,atom,proton affinity (kcal/mol)
CSC[Si](C)(C)c1cncnc1[PH+](C)C,P,230.4
CSC[Si](C)(C)c1cnc[nH+]c1P(C)C,N,226.2
CSC[Si](C)(C)c1c[nH+]cnc1P(C)C,N,225.3
C[SH+]C[Si](C)(C)c1cncnc1P(C)C,S,209.3

### NC(=O)c1cccc(NC(=O)CCO)c1

ion formed,atom,proton affinity (kcal/mol)
NC(=[OH+])c1cccc(NC(=O)CCO)c1,O,219.6
NC(=O)c1cccc(NC(=[OH+])CCO)c1,O,218.2

### CC(C)(C)C1NC1Cl

ion formed,atom,proton affinity (kcal/mol)
CC(C)(C)C1[NH2+]C1Cl,N,215.3

### CSCN(C)C(=O)CS(C)(=O)=O

ion formed,atom,proton affinity (kcal/mol)
CSCN(C)C(=[OH+])CS(C)(=O)=O,O,213.6
C[SH+]CN(C)C(=O)CS(C)(=O)=O,S,205.1